**Vibrations, computed (isolated molecules, harmonic)**

CC(=O)N[C@H]1NCC[C@H]1C(F)(F)[C@@H](O)[C@@H]1C[C@@H]2CCNC[C@H]2CN1, C16H28F2N4O2

Frequencies (harmonic, cm-1): 26, 36, 44, 49, 69, 72, 83, 111, 136, 144, 160, 167, 186, 199, 220, 256, 261, 281, 287, 298, 316, 334, 341, 352, 379, 425, 439, 446, 460, 472, 494, 504, 521, 534, 570, 587, 610, 619, 632, 640, 660, 681, 734, 784, 791, 797, 819, 855, 869, 887, 910, 927, 938, 956, 966, 982, 984, 996, 1001, 1002, 1018, 1031, 1056, 1060, 1066, 1084, 1087, 1114, 1122, 1127, 1130, 1140, 1143, 1165, 1170, 1171, 1189, 1192, 1208, 1218, 1229, 1238, 1249, 1251, 1264, 1277, 1293, 1301, 1304, 1307, 1316, 1330, 1338, 1345, 1357, 1358, 1368, 1374, 1385, 1393, 1396, 1397, 1401, 1408, 1412, 1420, 1425, 1457, 1466, 1479, 1479, 1486, 1489, 1493, 1497, 1499, 1503, 1507, 1521, 1534, 1554, 1707, 2927, 2953, 2967, 2992, 2998, 3008, 3014, 3018, 3022, 3059, 3060, 3064, 3070, 3073, 3074, 3077, 3086, 3094, 3101, 3101, 3143, 3144, 3151, 3503, 3544, 3569, 3617, 3636
Zero-point energy: 1194 kJ/mol
Entropy at 298.15 K (vibrations below 60 cm^-1 counted as 60): 657.0 J/(mol K)
Rotational constants (GHz): 0.495, 0.120, 0.108

CC(=O)N[C@H]1NCC[C@H]2CCCC[C@]21C#Cc1ccnnn1, C16H21N5O

Frequencies (harmonic, cm-1): 26, 34, 37, 46, 66, 73, 90, 117, 126, 150, 156, 199, 229, 243, 271, 295, 312, 336, 342, 351, 362, 384, 427, 464, 473, 487, 506, 532, 545, 570, 577, 593, 612, 631, 668, 686, 704, 800, 804, 812, 831, 860, 870, 895, 905, 913, 941, 955, 957, 978, 1004, 1005, 1022, 1026, 1038, 1047, 1059, 1064, 1081, 1088, 1105, 1117, 1138, 1154, 1165, 1167, 1204, 1209, 1222, 1233, 1268, 1284, 1301, 1303, 1309, 1328, 1336, 1356, 1364, 1369, 1378, 1384, 1387, 1395, 1404, 1408, 1410, 1421, 1479, 1481, 1487, 1490, 1496, 1497, 1501, 1503, 1511, 1557, 1560, 1604, 1742, 2297, 3012, 3024, 3029, 3034, 3036, 3037, 3038, 3057, 3075, 3076, 3077, 3080, 3083, 3091, 3100, 3143, 3146, 3193, 3205, 3488, 3648
Zero-point energy: 949 kJ/mol
Entropy at 298.15 K (vibrations below 60 cm^-1 counted as 60): 613.2 J/(mol K)
Rotational constants (GHz): 0.406, 0.199, 0.153

CC(=O)N[C@H]1NCC[C@H]2CCCC[C@@]21C#Cc1ccnnn1, C16H21N5O

Frequencies (harmonic, cm-1): 12, 22, 31, 32, 42, 65, 72, 109, 114, 132, 153, 213, 234, 243, 269, 293, 312, 334, 339, 382, 386, 404, 411, 424, 452, 466, 509, 519, 527, 556, 570, 606, 624, 638, 655, 686, 710, 802, 804, 824, 849, 867, 868, 872, 903, 913, 945, 952, 962, 986, 999, 1007, 1013, 1021, 1029, 1052, 1056, 1060, 1083, 1092, 1109, 1122, 1154, 1158, 1161, 1166, 1187, 1207, 1225, 1241, 1268, 1279, 1290, 1298, 1303, 1323, 1338, 1356, 1358, 1368, 1377, 1379, 1386, 1392, 1401, 1405, 1408, 1416, 1480, 1482, 1485, 1490, 1493, 1494, 1497, 1505, 1507, 1561, 1562, 1606, 1746, 2285, 2987, 3017, 3021, 3023, 3027, 3032, 3038, 3058, 3068, 3073, 3077, 3079, 3084, 3097, 3098, 3142, 3149, 3199, 3221, 3474, 3633
Zero-point energy: 947 kJ/mol
Entropy at 298.15 K (vibrations below 60 cm^-1 counted as 60): 619.7 J/(mol K)
Rotational constants (GHz): 0.347, 0.193, 0.159

CC(=O)N[C@H]1NCCC[C@@H]1C(=O)Oc1cncs1, C11H15N3O3S

Frequencies (harmonic, cm-1): 28, 35, 44, 58, 68, 82, 87, 98, 130, 177, 180, 237, 285, 307, 335, 357, 380, 420, 440, 464, 504, 514, 529, 556, 578, 609, 613, 660, 681, 745, 756, 798, 805, 819, 856, 880, 888, 898, 915, 950, 976, 982, 1017, 1026, 1061, 1089, 1107, 1130, 1135, 1165, 1179, 1203, 1211, 1242, 1256, 1261, 1273, 1293, 1307, 1334, 1350, 1363, 1372, 1382, 1396, 1408, 1424, 1451, 1478, 1484, 1490, 1496, 1500, 1514, 1546, 1569, 1745, 1817, 2958, 3021, 3046, 3048, 3056, 3071, 3093, 3095, 3104, 3137, 3158, 3229, 3246, 3522, 3629
Zero-point energy: 695 kJ/mol
Entropy at 298.15 K (vibrations below 60 cm^-1 counted as 60): 565.9 J/(mol K)
Rotational constants (GHz): 0.608, 0.269, 0.208

CC(=O)N[C@H]1NCCC[C@H]1C(=O)c1ccoc1, C12H16N2O3

Frequencies (harmonic, cm-1): 14, 47, 53, 61, 78, 99, 124, 166, 171, 196, 223, 271, 282, 311, 349, 399, 446, 488, 518, 532, 541, 603, 613, 631, 642, 728, 758, 762, 800, 825, 832, 838, 887, 888, 896, 907, 950, 963, 989, 1008, 1020, 1044, 1047, 1062, 1077, 1082, 1108, 1130, 1156, 1182, 1201, 1204, 1236, 1269, 1282, 1288, 1301, 1339, 1343, 1358, 1381, 1386, 1401, 1409, 1422, 1437, 1481, 1487, 1492, 1499, 1506, 1512, 1550, 1557, 1608, 1713, 1731, 2970, 3038, 3048, 3052, 3057, 3079, 3089, 3093, 3101, 3140, 3151, 3275, 3281, 3298, 3533, 3590
Zero-point energy: 724 kJ/mol
Entropy at 298.15 K (vibrations below 60 cm^-1 counted as 60): 534.7 J/(mol K)
Rotational constants (GHz): 0.706, 0.301, 0.258